**Conformers of C=C[C@@H](N/C=C/Cl)OC(C)=O, calculated (gas phase, atoms numbered as in the SMILES, hydrogens last, machine-learned potential, ±0.4 kJ/mol)**

conformer: shape | energy above the lowest (kJ/mol)
1: C1-C2-C3-N4 23°; C2-C3-N4-C5 67°; C3-N4-C5-C6 143°; C2-C3-O8-C9 168°; C3-O8-C9-C10 177° | 0.00
2: C1-C2-C3-N4 19°; C2-C3-N4-C5 -172°; C3-N4-C5-C6 12°; C2-C3-O8-C9 114°; C3-O8-C9-C10 175° | 3.09
3: C1-C2-C3-N4 19°; C2-C3-N4-C5 71°; C3-N4-C5-C6 -10°; C2-C3-O8-C9 167°; C3-O8-C9-C10 176° | 3.10
4: C1-C2-C3-N4 24°; C2-C3-N4-C5 -171°; C3-N4-C5-C6 -142°; C2-C3-O8-C9 -70°; C3-O8-C9-C10 -180°; hydrogen bond N4-H···O11 2.26 Å | 5.56
5: C1-C2-C3-N4 16°; C2-C3-N4-C5 -170°; C3-N4-C5-C6 -145°; C2-C3-O8-C9 85°; C3-O8-C9-C10 179° | 6.15